# Computed enthalpies of homolysis (isolated molecules, 298.15 K, ±2 kJ/mol)

## CC(=O)c1cscc1[N+](=O)[O-]

bond: radicals formed | enthalpy of homolysis (kJ/mol)
C-C: [CH3] + O=[C]c1cscc1[N+](=O)[O-] | 355.6
C-C: C[C]=O + O=[N+]([O-])c1[c]csc1 | 409.1
C-H: [CH2]C(=O)c1cscc1[N+](=O)[O-] + [H] | 400.2
C-H: CC(=O)c1[c]scc1[N+](=O)[O-] + [H] | 497.6
C-H: CC(=O)c1cs[c]c1[N+](=O)[O-] + [H] | 503.1
C-N: CC(=O)c1[c]csc1 + O=[N+][O-] | 287.6

## CC(C)(C)c1ccsc1

C-C: [CH3] + C[C](C)c1ccsc1 | 322.0
C-C: C[C](C)C + [c]1ccsc1 | 428.3
C-H: [CH2]C(C)(C)c1ccsc1 + [H] | 428.6
C-H: CC(C)(C)c1[c]csc1 + [H] | 479.2
C-H: CC(C)(C)c1c[c]sc1 + [H] | 491.2
C-H: CC(C)(C)c1[c]scc1 + [H] | 490.4

## CC(C)(C)c1cscc1Br

C-C: [CH3] + C[C](C)c1cscc1Br | 328.7
C-C: C[C](C)C + Brc1[c]csc1 | 429.7
C-Br: CC(C)(C)c1[c]csc1 + [Br] | 340.1
C-H: [CH2]C(C)(C)c1cscc1Br + [H] | 425.1
C-H: CC(C)(C)c1[c]scc1Br + [H] | 487.5
C-H: CC(C)(C)c1cs[c]c1Br + [H] | 497.0

## CC(C)(C)c1cscc1C(=O)O

C-C: [CH3] + C[C](C)c1cscc1C(=O)O | 326.2
C-C: C[C](C)C + O=C(O)c1[c]csc1 | 420.8
C-C: CC(C)(C)c1[c]csc1 + O=[C]O | 441.6
C-O: CC(C)(C)c1cscc1[C]=O + [OH] | 447.0
C-H: [CH2]C(C)(C)c1cscc1C(=O)O + [H] | 426.1
C-H: CC(C)(C)c1[c]scc1C(=O)O + [H] | 488.6
C-H: CC(C)(C)c1cs[c]c1C(=O)O + [H] | 494.1
O-H: CC(C)(C)c1cscc1C([O])=O + [H] | 454.2

## CC(C)(C)c1cscc1C(C)(C)C

C-C: [CH3] + C[C](C)c1cscc1C(C)(C)C | 310.3
C-C: C[C](C)C + CC(C)(C)c1[c]csc1 | 368.1
C-H: [CH2]C(C)(C)c1cscc1C(C)(C)C + [H] | 417.6
C-H: CC(C)(C)c1[c]scc1C(C)(C)C + [H] | 478.5

## CC(C)(C)c1cscc1C(F)(F)F

C-C: [CH3] + C[C](C)c1cscc1C(F)(F)F | 319.4
C-C: C[C](C)C + FC(F)(F)c1[c]csc1 | 417.6
C-C: CC(C)(C)c1[c]csc1 + F[C](F)F | 452.7
C-F: CC(C)(C)c1cscc1[C](F)F + [F] | 501.6
C-H: [CH2]C(C)(C)c1cscc1C(F)(F)F + [H] | 424.7
C-H: CC(C)(C)c1[c]scc1C(F)(F)F + [H] | 487.9
C-H: CC(C)(C)c1cs[c]c1C(F)(F)F + [H] | 495.8

## CC(C)(C)c1cscc1C(N)=O

C-C: [CH3] + C[C](C)c1cscc1C(N)=O | 324.3
C-C: C[C](C)C + NC(=O)c1[c]csc1 | 413.4
C-C: CC(C)(C)c1[c]csc1 + N[C]=O | 418.2
C-N: CC(C)(C)c1cscc1[C]=O + [NH2] | 401.7
C-H: [CH2]C(C)(C)c1cscc1C(N)=O + [H] | 428.0
C-H: CC(C)(C)c1[c]scc1C(N)=O + [H] | 488.5
C-H: CC(C)(C)c1cs[c]c1C(N)=O + [H] | 489.0
N-H: CC(C)(C)c1cscc1C([NH])=O + [H] | 462.3

## CC(C)(C)c1cscc1C=O

C-C: [CH3] + C[C](C)c1cscc1C=O | 328.6
C-C: C[C](C)C + O=Cc1[c]csc1 | 425.3
C-C: CC(C)(C)c1[c]csc1 + [CH]=O | 413.6
C-H: [CH2]C(C)(C)c1cscc1C=O + [H] | 426.7
C-H: CC(C)(C)c1[c]scc1C=O + [H] | 488.0
C-H: CC(C)(C)c1cs[c]c1C=O + [H] | 492.9
C-H: CC(C)(C)c1cscc1[C]=O + [H] | 373.8